Heats of reaction (calculated, gas phase, 298.15 K, ±3 kJ/mol)

{"reaction": "COC1CC(Cl)CCC1=O + hydrogen cyanide (C#N) ⇌ COC1CC(Cl)CCC1(O)C#N", "type": "addition of hydrogen cyanide to the carbonyl group", "heat_of_reaction_kj_per_mol": -60}
{"reaction": "COC1CC(Cl)CCC1=O + methanol (CO) ⇌ COC1CC(Cl)CCC1(O)OC", "type": "addition of methanol to the carbonyl group", "heat_of_reaction_kj_per_mol": -57}
{"reaction": "COC1CC(F)CCC1=O + methylamine (CN) ⇌ CN=C1CCC(F)CC1OC + water (O)", "type": "imine formation with methylamine", "heat_of_reaction_kj_per_mol": -8}
{"reaction": "COC1CC(F)CCC1=O + water (O) ⇌ COC1CC(F)CCC1(O)O", "type": "hydration of the carbonyl group", "heat_of_reaction_kj_per_mol": -41}